Calculated effects of one substituent (isolated molecules, 298.15 K, ±0.02 eV)

Bond dissociation enthalpy

substituent      molecule                    product                            bond dissociation enthalpy (eV)
benzyl           c1ccc(CN2CCOC(C3CC3)C2)cc1  [CH]1C(C2CC2)OCCN1Cc1ccccc1 + [H]  4.044
ethynyl          C#CN1CCOC(C2CC2)C1          C#CN1[CH]C(C2CC2)OCC1 + [H]        4.099
mercapto         SN1CCOC(C2CC2)C1            SN1[CH]C(C2CC2)OCC1 + [H]          4.112
trifluoromethyl  FC(F)(F)N1CCOC(C2CC2)C1     FC(F)(F)N1[CH]C(C2CC2)OCC1 + [H]   4.182
cyano            N#CN1CCOC(C2CC2)C1          N#CN1[CH]C(C2CC2)OCC1 + [H]        4.226

Proton affinity

substituent  molecule                       product                    proton affinity (eV)
cyano        N#Cc1ccnc(Cl)c1                N#Cc1cc[nH+]c(Cl)c1        8.874
H            2-chloropyridine (Clc1ccccn1)  Clc1cccc[nH+]1             9.350
vinyl        C=Cc1ccnc(Cl)c1                C=Cc1cc[nH+]c(Cl)c1        9.542
ethyl        CCc1ccnc(Cl)c1                 CCc1cc[nH+]c(Cl)c1         9.569
benzyl       Clc1cc(Cc2ccccc2)ccn1          Clc1cc(Cc2ccccc2)cc[nH+]1  9.652